# Bond lengths and angles (calculated, gas phase, atoms numbered as in the SMILES, hydrogens last)

## C=C(CO)CS(=O)(=O)c1ccc(NCC(=O)O)c(C)c1

bond: length (Å)
C1=C2: 1.332
C2-C3: 1.499
C3-O4: 1.414
C2-C5: 1.501
C5-S6: 1.794
S6=O7: 1.434
S6=O8: 1.436
S6-C9: 1.749
C9:C10: 1.388
C10:C11: 1.388
C11:C12: 1.401
C12-N13: 1.375
N13-C14: 1.433
C14-C15: 1.506
C15=O16: 1.202
C15-O17: 1.340
C12:C18: 1.414
C18-C19: 1.499
C18:C20: 1.383
C20:C9: 1.396

angle: value (degrees)
C1-C2-C3: 123.1
C1-C2-C5: 122.1
C3-C2-C5: 114.8
C2-C3-O4: 110.1
C2-C5-S6: 113.7
C5-S6-O7: 107.6
C5-S6-O8: 106.5
C5-S6-C9: 103.8
O7-S6-O8: 120.6
O7-S6-C9: 108.5
O8-S6-C9: 108.7
S6-C9-C10: 119.7
S6-C9-C20: 119.6
C10-C9-C20: 120.6

## O=C(O)CCC(=O)/N=C/Oc1ccccc1

bond: length (Å)
O1=C2: 1.204
C2-O3: 1.346
C2-C4: 1.503
C4-C5: 1.514
C5-C6: 1.509
C6=O7: 1.210
C6-N8: 1.404
N8=C9: 1.266
C9-O10: 1.337
O10-C11: 1.397
C11:C12: 1.383
C12:C13: 1.391
C13:C14: 1.390
C14:C15: 1.392
C15:C16: 1.389
C16:C11: 1.385

angle: value (degrees)
O1-C2-O3: 122.7
O1-C2-C4: 125.4
O3-C2-C4: 111.9
C2-C4-C5: 110.9
C4-C5-C6: 111.3
C5-C6-O7: 123.0
C5-C6-N8: 113.5
O7-C6-N8: 123.4
C6-N8-C9: 115.4
N8-C9-O10: 123.9
C9-O10-C11: 117.5
O10-C11-C12: 117.8
O10-C11-C16: 120.1
C12-C11-C16: 122.0